Calculated positions (Å), relaxed molecules. Atoms in the order of the SMILES, hydrogens last

N[C@@H]1C[C@@H]1c1ccncc1:

{"atoms": ["N", "C", "C", "C", "C", "C", "C", "N", "C", "C", "H", "H", "H", "H", "H", "H", "H", "H", "H", "H"],
 "positions": [[-0.975, 1.437, -1.58], [0.452, 1.462, -1.433], [1.199, 0.246, -1.871], [1.076, 0.544, -0.398], [0.27, -0.284, 0.526], [-0.79, -1.099, 0.127], [-1.48, -1.83, 1.086], [-1.199, -1.816, 2.393], [-0.182, -1.038, 2.768], [0.567, -0.267, 1.887], [-1.422, 2.04, -0.905], [-1.242, 1.753, -2.503], [0.964, 2.411, -1.551], [0.598, -0.567, -2.25], [2.17, 0.362, -2.329], [1.966, 0.952, 0.063], [-1.093, -1.153, -0.906], [-2.307, -2.462, 0.788], [0.048, -1.031, 3.826], [1.381, 0.339, 2.263]]}

CO/C(CO)=N\CC(N)=O:

{"atoms": ["C", "O", "C", "C", "O", "N", "C", "C", "N", "O", "H", "H", "H", "H", "H", "H", "H", "H", "H", "H"],
 "positions": [[0.842, -0.044, 2.818], [0.176, -0.401, 1.607], [0.339, 0.374, 0.518], [1.179, 1.623, 0.616], [1.219, 2.299, -0.607], [-0.206, 0.08, -0.586], [-1.01, -1.13, -0.634], [-1.511, -1.472, -2.024], [-1.114, -0.644, -3.014], [-2.218, -2.447, -2.199], [1.922, -0.036, 2.686], [0.573, -0.814, 3.533], [0.503, 0.923, 3.185], [2.193, 1.352, 0.925], [0.763, 2.272, 1.393], [0.649, 1.785, -1.195], [-0.452, -1.995, -0.274], [-1.889, -1.041, 0.007], [-1.422, -0.829, -3.95], [-0.538, 0.147, -2.8]]}

C=C(C)C(=S)CC(C)(C)C:

{"atoms": ["C", "C", "C", "C", "S", "C", "C", "C", "C", "C", "H", "H", "H", "H", "H", "H", "H", "H", "H", "H", "H", "H", "H", "H", "H", "H"],
 "positions": [[2.389, -0.746, -0.491], [1.345, -0.984, -1.305], [1.328, -2.217, -2.162], [0.215, -0.039, -1.412], [-0.884, -0.203, -2.616], [0.064, 1.079, -0.413], [-0.811, 0.753, 0.826], [-0.722, 1.965, 1.754], [-2.27, 0.545, 0.429], [-0.312, -0.483, 1.569], [2.461, 0.13, 0.133], [3.213, -1.444, -0.448], [0.426, -2.8, -1.982], [1.321, -1.955, -3.219], [2.2, -2.832, -1.952], [-0.397, 1.922, -0.928], [1.041, 1.407, -0.057], [0.305, 2.131, 2.083], [-1.34, 1.811, 2.639], [-1.07, 2.867, 1.251], [-2.656, 1.409, -0.114], [-2.396, -0.331, -0.205], [-2.875, 0.404, 1.326], [-0.924, -0.649, 2.456], [-0.372, -1.376, 0.946], [0.724, -0.367, 1.89]]}

NC/C=C/C=N/Br:

{"atoms": ["N", "C", "C", "C", "C", "N", "Br", "H", "H", "H", "H", "H", "H", "H"],
 "positions": [[0.629, -1.271, -1.993], [1.431, -0.873, -0.853], [0.758, -0.087, 0.236], [-0.527, 0.284, 0.246], [-1.085, 1.047, 1.349], [-2.324, 1.375, 1.303], [-2.879, 2.365, 2.811], [0.241, -0.465, -2.462], [-0.147, -1.85, -1.703], [2.283, -0.294, -1.218], [1.864, -1.772, -0.407], [1.388, 0.195, 1.075], [-1.201, 0.032, -0.562], [-0.429, 1.315, 2.175]]}

CC(=O)CC=C=Cc1ccc(F)cc1:

{"atoms": ["C", "C", "O", "C", "C", "C", "C", "C", "C", "C", "C", "F", "C", "C", "H", "H", "H", "H", "H", "H", "H", "H", "H", "H", "H"],
 "positions": [[1.137, 3.678, 2.111], [0.51, 2.308, 2.101], [-0.688, 2.146, 2.089], [1.48, 1.137, 2.092], [0.784, -0.192, 2.088], [0.809, -1.009, 1.07], [0.786, -1.788, 0.014], [-0.22, -1.694, -1.055], [-1.249, -0.745, -1.014], [-2.19, -0.676, -2.03], [-2.094, -1.565, -3.089], [-3.006, -1.5, -4.074], [-1.093, -2.513, -3.165], [-0.156, -2.57, -2.138], [0.365, 4.436, 2.197], [1.696, 3.828, 1.187], [1.845, 3.767, 2.935], [2.129, 1.236, 2.966], [2.126, 1.238, 1.217], [0.204, -0.454, 2.966], [1.543, -2.558, -0.091], [-1.311, -0.063, -0.177], [-2.99, 0.049, -2.011], [-1.055, -3.187, -4.008], [0.634, -3.308, -2.18]]}

C=C(C)C(=C=O)CC(F)(F)F:

{"atoms": ["C", "C", "C", "C", "C", "O", "C", "C", "F", "F", "F", "H", "H", "H", "H", "H", "H", "H"],
 "positions": [[0.375, 1.3, -1.378], [0.895, 0.318, -0.631], [2.211, -0.316, -0.975], [0.224, -0.195, 0.571], [0.781, -1.195, 1.239], [1.262, -2.064, 1.838], [-1.063, 0.363, 1.117], [-2.299, -0.301, 0.557], [-2.335, -1.603, 0.865], [-3.403, 0.259, 1.068], [-2.38, -0.204, -0.771], [0.912, 1.66, -2.243], [-0.583, 1.752, -1.169], [2.929, -0.199, -0.16], [2.632, 0.134, -1.87], [2.093, -1.387, -1.155], [-1.128, 1.427, 0.898], [-1.12, 0.248, 2.199]]}